Conformers, computed (gas phase, atoms numbered as in the SMILES, hydrogens last, ±0.1 kcal/mol)

**C=CC[C@@H]1C(=O)NC(=O)[C@H]1c1ccccc1**

{"conformer": "1", "shape": "C1-C2-C3-C4 115°; C2-C3-C4-C5 58°; C8-C10-C11-C12 43°", "delta_e_kcal_per_mol": 0.00}
{"conformer": "2", "shape": "C1-C2-C3-C4 -120°; C2-C3-C4-C5 -178°; C8-C10-C11-C12 51°", "delta_e_kcal_per_mol": 0.41}
{"conformer": "3", "shape": "C1-C2-C3-C4 -98°; C2-C3-C4-C5 65°; C8-C10-C11-C12 44°", "delta_e_kcal_per_mol": 1.12}
{"conformer": "4", "shape": "C1-C2-C3-C4 121°; C2-C3-C4-C5 -175°; C8-C10-C11-C12 62°", "delta_e_kcal_per_mol": 1.34}
{"conformer": "5", "shape": "C1-C2-C3-C4 -120°; C2-C3-C4-C5 -71°; C8-C10-C11-C12 47°", "delta_e_kcal_per_mol": 1.49}

**OB(O)COCCCl**

{"conformer": "1", "shape": "H9-O1-B2-O3 0°; O1-B2-O3-H10 180°; O1-B2-C4-O5 -179°; B2-C4-O5-C6 -179°; C4-O5-C6-C7 -179°; hydrogen bond O3-H···O5 2.17 Å", "delta_e_kcal_per_mol": 0.00}
{"conformer": "2", "shape": "H9-O1-B2-O3 1°; O1-B2-O3-H10 -180°; O1-B2-C4-O5 -175°; B2-C4-O5-C6 -173°; C4-O5-C6-C7 179°; hydrogen bond O3-H···O5 2.16 Å", "delta_e_kcal_per_mol": 0.03}
{"conformer": "3", "shape": "H9-O1-B2-O3 179°; O1-B2-O3-H10 177°; O1-B2-C4-O5 168°; B2-C4-O5-C6 -84°; C4-O5-C6-C7 -178°; hydrogen bond O3-H···O5 2.25 Å", "delta_e_kcal_per_mol": 5.29}
{"conformer": "4", "shape": "H9-O1-B2-O3 1°; O1-B2-O3-H10 1°; O1-B2-C4-O5 -175°; B2-C4-O5-C6 -178°; C4-O5-C6-C7 -176°", "delta_e_kcal_per_mol": 7.54}

**CO[C@@H](c1ccccc1)c1cccs1**

{"conformer": "1", "shape": "C1-O2-C3-C4 172°; O2-C3-C4-C5 18°; O2-C3-C10-C11 125°", "delta_e_kcal_per_mol": 0.00}
{"conformer": "2", "shape": "C1-O2-C3-C4 68°; O2-C3-C4-C5 53°; O2-C3-C10-C11 20°", "delta_e_kcal_per_mol": 0.48}
{"conformer": "3", "shape": "C1-O2-C3-C4 -77°; O2-C3-C4-C5 169°; O2-C3-C10-C11 -97°", "delta_e_kcal_per_mol": 1.98}
{"conformer": "4", "shape": "C1-O2-C3-C4 -78°; O2-C3-C4-C5 -11°; O2-C3-C10-C11 82°", "delta_e_kcal_per_mol": 2.39}
{"conformer": "5", "shape": "C1-O2-C3-C4 -53°; O2-C3-C4-C5 91°; O2-C3-C10-C11 15°", "delta_e_kcal_per_mol": 2.55}

**CCOc1cc(S)[nH]c1CCO**

{"conformer": "1", "shape": "C1-C2-O3-C4 178°; C2-O3-C4-C5 6°; C5-C6-S7-H19 95°; N8-C9-C10-C11 -49°; C9-C10-C11-O12 66°; hydrogen bond N8-H···O12 2.22 Å", "delta_e_kcal_per_mol": 0.00}
{"conformer": "2", "shape": "C1-C2-O3-C4 180°; C2-O3-C4-C5 -4°; C5-C6-S7-H19 92°; N8-C9-C10-C11 51°; C9-C10-C11-O12 -66°; hydrogen bond N8-H···O12 2.23 Å", "delta_e_kcal_per_mol": 0.08}
{"conformer": "3", "shape": "C1-C2-O3-C4 -178°; C2-O3-C4-C5 -4°; C5-C6-S7-H19 95°; N8-C9-C10-C11 115°; C9-C10-C11-O12 75°", "delta_e_kcal_per_mol": 0.47}
{"conformer": "4", "shape": "C1-C2-O3-C4 73°; C2-O3-C4-C5 13°; C5-C6-S7-H19 92°; N8-C9-C10-C11 49°; C9-C10-C11-O12 -66°; hydrogen bond N8-H···O12 2.22 Å", "delta_e_kcal_per_mol": 0.91}
{"conformer": "5", "shape": "C1-C2-O3-C4 -71°; C2-O3-C4-C5 -25°; C5-C6-S7-H19 93°; N8-C9-C10-C11 51°; C9-C10-C11-O12 -66°; hydrogen bond N8-H···O12 2.22 Å", "delta_e_kcal_per_mol": 0.92}